Bonds broken and formed, calculated (isolated molecules, 298.15 K, bond dissociation enthalpies in kJ/mol, ±2 kJ/mol)

CN(C)C(N)C(=O)OC[N+](=O)[O-] + ClCl → Cl + CN(CCl)C(N)C(=O)OC[N+](=O)[O-]; broken H-C in CN(C)C(N)C(=O)OC[N+](=O)[O-] 388, Cl-Cl in ClCl 242; formed H-Cl in Cl 431, C-Cl in CN(CCl)C(N)C(=O)OC[N+](=O)[O-] 335; ΔH 630 - 766 = -136 kJ/mol

CN(C)COC(=O)C(N)C#N + Br → N#CC(N)Br + CN(C)COC=O; broken C-C in CN(C)COC(=O)C(N)C#N 303, Br-H in Br 365; formed C-Br in N#CC(N)Br 220, C-H in CN(C)COC=O 405; ΔH 668 - 625 = 43 kJ/mol